Proton affinities, computed (gas phase, 298.15 K, machine-learned potential, ±0.5 kcal/mol):

**NC1CC(C(=O)O)OC1=O**

ion formed: atom | proton affinity (kcal/mol)
- [NH3+]C1CC(C(=O)O)OC1=O: N | 215.8
- NC1CC(C(=O)O)OC1=[OH+]: O | 199.7
- NC1CC(C(=O)O)[OH+]C1=O: O | 185.5

**CSCNCC#N**

- CSC[NH2+]CC#N: N | 206.0
- C[SH+]CNCC#N: S | 200.1
- CSCNCC#[NH+]: N | 189.6

**O=[N+]([O-])CSCF**

- O=[N+]([O-])C[SH+]CF: S | 173.9

**NC(=O)C(O)Cc1nc(OC(=O)n2ncnn2)cnc1O**

- NC(=O)C(O)Cc1[nH+]c(OC(=O)n2ncnn2)cnc1O: N | 221.0
- NC(=[OH+])C(O)Cc1nc(OC(=O)n2ncnn2)cnc1O: O | 218.5
- NC(=O)C(O)Cc1nc(OC(=O)n2ncnn2)c[nH+]c1O: N | 216.5
- NC(=O)C(O)Cc1nc(OC(=O)n2nc[nH+]n2)cnc1O: N | 211.6
- NC(=O)C([OH2+])Cc1nc(OC(=O)n2ncnn2)cnc1O: O | 208.1
- NC(=O)C(O)Cc1nc(OC(=O)n2nnc[nH+]2)cnc1O: N | 198.6
- NC(=O)C(O)Cc1nc([OH+]C(=O)n2ncnn2)cnc1O: O | 170.9

**O=C(O)C1CCCC1CO**

- OCC1CCCC1C(O)=[OH+]: O | 212.8

**NC(=O)C1(F)CCOC1**

- NC(=[OH+])C1(F)CCOC1: O | 208.7

**CC(C)C(C)CN(C)C**

- CC(C)C(C)C[NH+](C)C: N | 232.4

**O=C1C(CCl)CCC1C1CCC1**

- [OH+]=C1C(CCl)CCC1C1CCC1: O | 204.5

**C#CCCC(O)C(O)[SiH3]**

- C#CCCC([OH2+])C(O)[SiH3]: O | 204.9
- C#CCCC(O)C([OH2+])[SiH3]: O | 203.4

**CCc1cc(S)on1**

- CCc1cc(S)o[nH+]1: N | 211.6
- CCc1cc([SH2+])on1: S | 175.7

**C#CCC(=O)N(C)CC(=O)OC**

- C#CCC(=[OH+])N(C)CC(=O)OC: O | 219.3

**COC(=O)c1ncccc1CN**

- COC(=O)c1ncccc1C[NH3+]: N | 229.9
- COC(=O)c1[nH+]cccc1CN: N | 229.6